Computed bonds broken and formed (gas phase, 298.15 K, bond dissociation enthalpies in kJ/mol, ±2 kJ/mol):

Clc1ccc(C=CC2CCC2)cc1 + hydrogen fluoride, F -> Fc1ccc(C=CC2CCC2)cc1 + hydrogen chloride, Cl
Broken: C-Cl in Clc1ccc(C=CC2CCC2)cc1 407, F-H in hydrogen fluoride, F 570
Formed: C-F in Fc1ccc(C=CC2CCC2)cc1 530, Cl-H in hydrogen chloride, Cl 431
ΔH = 977 - 961 = 16 kJ/mol

CC(C)(C)C1CCCCC1Cl + chloromethane, CCl -> methane, C + CC(C)(C)C1CCCCC1(Cl)Cl
Broken: H-C in CC(C)(C)C1CCCCC1Cl 406, C-Cl in chloromethane, CCl 350
Formed: H-C in methane, C 438, C-Cl in CC(C)(C)C1CCCCC1(Cl)Cl 317
ΔH = 756 - 755 = 1 kJ/mol

C=Cc1ccc(C(C)(C)C)s1 + hydrogen peroxide, OO -> CC(C)(C)c1ccc(O)s1 + vinyl alcohol, C=CO
Broken: C-C in C=Cc1ccc(C(C)(C)C)s1 510, O-O in hydrogen peroxide, OO 210
Formed: C-O in CC(C)(C)c1ccc(O)s1 461, C-O in vinyl alcohol, C=CO 459
ΔH = 720 - 920 = -200 kJ/mol

CC1CCCC(C(C)(C)C)N1 + bromine, BrBr -> CC1CCCC(Br)N1 + CC(C)(C)Br
Broken: C-C in CC1CCCC(C(C)(C)C)N1 328, Br-Br in bromine, BrBr 192
Formed: C-Br in CC1CCCC(Br)N1 295, C-Br in CC(C)(C)Br 297
ΔH = 520 - 592 = -72 kJ/mol

CC(=O)C=C(O)NC(C)=O + hydrogen fluoride, F -> CC(=O)F + C=C(O)NC(C)=O
Broken: C-C in CC(=O)C=C(O)NC(C)=O 476, F-H in hydrogen fluoride, F 570
Formed: C-F in CC(=O)F 509, C-H in C=C(O)NC(C)=O 487
ΔH = 1046 - 996 = 50 kJ/mol